A distorted molecule, calculated positions (pm) and forces (nN, ±0.014). Atoms in the order of the SMILES, hydrogens last

**CC/C=N/OC(=O)CC(N)=O**

Energy above the relaxed shape: 37 zJ

C1: at (-89.5, 58.8, 354.1); force (-6.700, 6.392, -0.140)
C2: at (-210.9, 10.7, 270.0); force (1.293, -0.503, 0.318)
C3: at (-174.7, -22.3, 129.0); force (-0.161, -0.034, -0.059)
N4: at (-55.1, -6.3, 88.7); force (0.009, -0.036, 0.008)
O5: at (-48.9, -45.2, -48.4); force (0.030, 0.001, -0.035)
C6: at (75.8, -33.1, -100.4); force (-0.026, 0.000, 0.068)
O7: at (171.5, 7.6, -40.6); force (0.001, 0.000, -0.023)
C8: at (73.9, -82.0, -242.8); force (0.045, 0.000, -0.029)
C9: at (158.3, -3.6, -342.8); force (0.027, 0.007, 0.067)
N10: at (275.3, 45.4, -296.4); force (-0.028, -0.011, -0.003)
O11: at (121.6, 6.4, -458.2); force (-0.012, -0.001, -0.048)
H12: at (-14.6, -7.5, 359.2); force (4.225, -3.818, 0.248)
H13: at (-55.8, 155.8, 310.4); force (0.173, -1.402, 0.482)
H14: at (-130.3, 86.0, 454.6); force (0.938, -0.721, -1.004)
H15: at (-252.7, -79.6, 315.0); force (-0.105, -0.068, -0.059)
H16: at (-293.2, 82.6, 266.7); force (0.320, 0.183, 0.257)
H17: at (-251.2, -59.8, 61.5); force (0.000, 0.004, -0.037)
H18: at (112.9, -184.1, -241.3); force (-0.005, 0.000, 0.006)
H19: at (-27.4, -85.9, -281.2); force (-0.026, 0.000, -0.006)
H20: at (329.3, 102.2, -359.2); force (0.013, 0.008, -0.005)
H21: at (292.3, 48.2, -197.2); force (-0.009, -0.002, -0.007)